**Computed electron affinities of radicals (gas phase, 298.15 K, ±0.5 kcal/mol)**

radical	anion	electron affinity (kcal/mol)
[S]N1CCC(Cl)CC1	[S-]N1CCC(Cl)CC1	36.4
CSC(C)C1=N[N]N=C1	CSC(C)c1cn[n-]n1	79.3